**Vibrations (calculated, gas phase, harmonic)**

**O=P(O)(O)O[C@@H](CO)CF, C3H8FO5P**

Vibrational wavenumbers, cm⁻¹: 39, 68, 105, 159, 169, 210, 228, 237, 254, 322, 326, 407, 424, 472, 503, 534, 669, 688, 759, 865, 916, 960, 992, 1018, 1054, 1060, 1078, 1115, 1153, 1162, 1253, 1282, 1304, 1361, 1388, 1412, 1445, 1464, 1492, 1515, 3040, 3088, 3094, 3106, 3159, 3692, 3848, 3859
Zero-point energy: 3.642 eV
Entropy at 298.15 K (vibrations below 60 cm^-1 counted as 60): 436.7 J/(mol K)
Rotational constants (GHz): 1.954, 0.799, 0.698

**O=P(O)(O)O[C@@H](CO)OC(F)(F)F, C3H6F3O6P**

Vibrational wavenumbers, cm⁻¹: 24, 30, 56, 91, 127, 168, 197, 214, 232, 263, 280, 351, 367, 397, 407, 452, 482, 500, 516, 540, 632, 653, 680, 690, 816, 904, 910, 981, 1008, 1017, 1057, 1087, 1114, 1128, 1157, 1212, 1252, 1283, 1321, 1336, 1367, 1407, 1442, 1461, 1501, 3043, 3101, 3124, 3676, 3847, 3850
Zero-point energy: 3.332 eV
Entropy at 298.15 K (vibrations below 60 cm^-1 counted as 60): 484.3 J/(mol K)
Rotational constants (GHz): 1.157, 0.462, 0.384

**O=P(O)(O)O[C@@H](CO)c1ccc(C(F)(F)F)cc1, C9H10F3O5P**

Vibrational wavenumbers, cm⁻¹: 3, 28, 38, 60, 90, 102, 146, 160, 174, 206, 222, 246, 264, 297, 336, 364, 393, 407, 417, 433, 439, 483, 487, 517, 528, 534, 586, 609, 644, 669, 676, 752, 781, 814, 850, 860, 885, 907, 972, 978, 986, 997, 1037, 1060, 1067, 1079, 1092, 1120, 1123, 1139, 1181, 1206, 1207, 1226, 1262, 1302, 1319, 1336, 1345, 1359, 1392, 1411, 1445, 1448, 1492, 1561, 1632, 1672, 3046, 3055, 3114, 3177, 3204, 3216, 3221, 3676, 3744, 3857
Zero-point energy: 5.403 eV
Entropy at 298.15 K (vibrations below 60 cm^-1 counted as 60): 556.2 J/(mol K)
Rotational constants (GHz): 1.035, 0.144, 0.137

**O=P(O)(O)O[C@@H](CO)c1ccncc1, C7H10NO5P**

Vibrational wavenumbers, cm⁻¹: 25, 30, 75, 86, 123, 180, 198, 216, 223, 261, 293, 320, 369, 382, 401, 408, 487, 512, 518, 556, 638, 673, 677, 757, 807, 826, 886, 892, 898, 973, 982, 998, 1006, 1009, 1016, 1057, 1079, 1091, 1096, 1109, 1125, 1220, 1242, 1260, 1272, 1307, 1334, 1358, 1397, 1412, 1445, 1464, 1491, 1532, 1614, 1650, 3022, 3075, 3100, 3174, 3176, 3191, 3215, 3672, 3850, 3856
Zero-point energy: 4.934 eV
Entropy at 298.15 K (vibrations below 60 cm^-1 counted as 60): 487.9 J/(mol K)
Rotational constants (GHz): 1.259, 0.351, 0.314

**O=P(O)(O)O[C@@H](F)CO, C2H6FO5P**

Vibrational wavenumbers, cm⁻¹: 68, 114, 168, 180, 202, 238, 319, 330, 390, 407, 461, 469, 498, 527, 558, 606, 839, 925, 966, 991, 1060, 1068, 1103, 1124, 1146, 1168, 1242, 1314, 1345, 1408, 1429, 1456, 1509, 3061, 3094, 3139, 3720, 3771, 3866
Zero-point energy: 2.869 eV
Entropy at 298.15 K (vibrations below 60 cm^-1 counted as 60): 401.1 J/(mol K)
Rotational constants (GHz): 2.196, 1.136, 0.917

**O=P(O)(O)OC[C@@H](O)[C@@H]1CO1, C4H9O6P**

Vibrational wavenumbers, cm⁻¹: 51, 58, 95, 153, 178, 223, 230, 263, 306, 337, 367, 394, 447, 478, 504, 518, 579, 626, 708, 777, 824, 867, 900, 934, 944, 978, 1017, 1029, 1047, 1104, 1127, 1161, 1167, 1190, 1206, 1272, 1281, 1312, 1354, 1387, 1416, 1429, 1469, 1510, 1538, 3013, 3070, 3126, 3132, 3147, 3231, 3590, 3747, 3865
Zero-point energy: 4.133 eV
Entropy at 298.15 K (vibrations below 60 cm^-1 counted as 60): 441.1 J/(mol K)
Rotational constants (GHz): 1.982, 0.618, 0.585